Calculated torsional energies (isolated molecules, the rest relaxed at each angle, atoms numbered as in the SMILES, hydrogens last, ±0.1 kcal/mol)

C#C/C=C/C(=C)N

| C3-C4-C5-C6 angle (degrees) | torsional energy (kcal/mol) |
| --- | --- |
| 0 | 3.4 |
| 60 | 3.1 |
| 120 | 4.3 |
| 180 | 0.1 |
| 240 | 4.3 |
| 300 | 3.1 |

CC(C)(C)C=C=CC1CC1

| C1-C2-C5-C6 angle (degrees) | torsional energy (kcal/mol) |
| --- | --- |
| 0 | 0.0 |
| 60 | 1.6 |
| 120 | 0.0 |
| 180 | 1.6 |
| 240 | 0.0 |
| 300 | 1.6 |

C/C=C/C(F)(F)F

| C2-C3-C4-F5 angle (degrees) | torsional energy (kcal/mol) |
| --- | --- |
| 0 | 0.0 |
| 60 | 1.8 |
| 120 | 0.0 |
| 180 | 1.8 |
| 240 | 0.0 |
| 300 | 1.8 |